Calculated enthalpies of isomers of C8H13NS (isolated molecules, 298.15 K, machine-learned potential, ±0.009 eV)

isomer: relative enthalpy (eV)
- C=CC(C=C)S/C=C\CN: 0.000
- C=CC(C=C)S/C=C/CN: 0.007